Isomers (calculated, isolated molecules, 298.15 K):

**C11H19NO (±1 kJ/mol)**

isomer                        ΔH relative to the lowest isomer listed (kJ/mol)
C=CO[C@@H](/C=C/N(C)C)C1CCC1  0.0
C=CO[C@@H](/C=C\N(C)C)C1CCC1  16.8

**C5H9ClOSi (±1.5 kJ/mol)**

isomer                     ΔH relative to the lowest isomer listed (kJ/mol)
CC#C[SiH2]OCCCl            0.0
C=C[C@@H](Cl)O/C=C/[SiH3]  127.8

**C12H18O2Si (±3 kJ/mol)**

isomer                               ΔH relative to the lowest isomer listed (kJ/mol)
C[Si](C)(C)[C@@H](Cc1ccccc1)C(=O)O   0.0
C[Si](C)(C)COC(=O)Cc1ccccc1          58.1
COc1ccc(/C=C\O[Si](C)(C)C)cc1        64.2
C[Si](C)(C)C[C@@H](C=O)Oc1ccccc1     136.4
C=C[C@@H](O/C=C\c1ccco1)[Si](C)(C)C  288.2
C=C[C@@H](O/C=C/[Si](C)(C)C)c1ccco1  292.3

**C5H5F2NO2 (±1.9 kJ/mol)**

isomer                        ΔH relative to the lowest isomer listed (kJ/mol)
O=C1NC(=O)[C@@H](CF)[C@@H]1F  0.0
O=C[C@@H]1C(=O)N[C@H]1C(F)F   110.2
CC#CN(C(=O)O)C(F)F            158.7

**C10H12O2 (±0.9 kJ/mol)**

isomer                        ΔH relative to the lowest isomer listed (kJ/mol)
Cc1ccc([C@@H]2O[C@H]2CO)cc1   0.0
Cc1ccc([C@@H]2O[C@@H]2CO)cc1  8.3

**C6H12N5O2P (±1 kJ/mol)**

isomer                              ΔH relative to the lowest isomer listed (kJ/mol)
CC[P@@]([C@@H](C)C(=O)O)n1nnc(N)n1  0.0
CC[P@@]([C@H](C)C(=O)O)n1nnc(N)n1   1.9

**C6H14N2S (±0.8 kJ/mol)**

isomer                   ΔH relative to the lowest isomer listed (kJ/mol)
CN(C)[C@@H]1NCC[C@@H]1S  0.0
CN(C)[C@@H]1NCC[C@H]1S   2.0

**C6H7BrOS2 (±1.9 kJ/mol)**

isomer             ΔH relative to the lowest isomer listed (kJ/mol)
BrCSSCc1ccco1      0.0
CSc1cc(Br)c(SC)o1  37.3